Geometry (computed, isolated molecules, Å, at the energy minimum):

33
C13H19N
C -1.70 -1.02 0.01
H 2.11 -1.64 0.06
C 0.68 0.63 -2.59
H -3.66 -0.08 0.12
C 2.74 -0.25 1.57
C 1.72 1.93 1.47
C -1.21 -0.11 -1.10
C -1.48 -0.64 1.49
H -3.81 -1.83 -0.19
C -2.87 -1.24 1.80
H -1.49 0.44 1.61
H 3.42 -0.95 2.04
H -0.61 -1.04 2.01
H 0.30 2.23 -0.10
C -3.21 -1.06 0.30
C 0.30 -0.19 -1.36
H -1.49 0.92 -0.87
C 1.11 0.24 -0.16
H 3.16 1.34 2.95
C 0.99 1.53 0.36
H 0.09 0.27 -3.44
H 2.66 0.80 -2.15
H 1.61 2.93 1.86
N 2.09 0.45 -2.91
H 2.34 0.98 -3.73
H -3.49 -0.74 2.53
H -1.73 -0.38 -2.03
C 2.60 1.03 2.09
H -1.33 -2.04 -0.16
H -2.79 -2.30 2.06
C 2.00 -0.64 0.46
H 0.56 -1.23 -1.58
H 0.39 1.67 -2.42

Structure: NC[C@H](CC1CCC1)c1ccccc1

27
C10H14N2O
H -1.39 -1.47 -1.23
C 1.70 -1.06 3.10
C -0.68 0.39 -0.39
C 1.26 -0.34 -1.81
H 0.76 -1.26 -2.13
C 1.09 -1.09 0.58
O 1.72 0.26 2.55
H -2.85 2.86 0.46
H -3.76 -0.80 -1.16
C -2.49 1.90 0.09
H 0.08 0.90 -2.93
N -3.43 1.06 -0.35
C -1.66 -0.49 -0.85
H -0.23 -0.48 2.24
C 0.81 -0.69 2.00
H 1.31 -1.13 4.10
H 2.32 -0.57 -1.77
H 1.55 1.52 -2.61
H 1.34 0.92 -0.09
H 2.15 -1.36 0.50
C -1.13 1.62 0.09
C -2.99 -0.12 -0.81
H 2.58 -1.65 2.88
N 1.06 0.66 -2.85
H 0.50 -1.98 0.33
C 0.78 0.04 -0.41
H -0.42 2.35 0.46

Structure: NC[C@H](C[C@H]1CO1)c1ccncc1

27
C10H14N2O
C 1.37 -0.88 1.01
H -0.04 0.95 2.97
H -0.98 2.26 2.90
N -0.85 1.34 2.51
H -0.44 -1.20 2.04
H 1.19 1.39 -3.62
H 3.24 -1.70 1.85
H -1.95 -0.10 0.58
H 0.46 1.73 0.87
H -0.35 -1.98 0.47
H -1.97 -1.20 -3.95
C -1.33 -0.61 -3.30
H -2.34 -1.20 -1.50
H 1.74 -2.05 2.84
C -0.70 0.14 -1.10
C 0.30 0.88 -1.74
O 1.91 -0.07 2.07
H -1.22 2.20 0.65
C 0.42 0.82 -3.12
C 2.21 -1.47 2.05
C -0.90 0.10 0.39
H 0.98 1.50 -1.18
H 1.84 -0.68 0.05
C -0.58 1.43 1.08
C -1.53 -0.62 -1.93
N -0.37 0.09 -3.91
C -0.11 -1.07 1.01

Structure: NC[C@H](C[C@@H]1CO1)c1ccncc1

17
C4H8N2O3
C -0.00 0.57 0.38
H 1.09 0.45 -1.40
C 1.77 -1.14 0.87
C 0.05 0.64 -1.13
O -1.53 0.97 2.10
O -2.20 1.35 0.08
H -1.74 -0.07 -1.77
H -0.25 -1.57 0.40
N -1.36 0.99 0.90
H -0.49 -0.55 -2.70
N -0.78 -0.38 -1.75
H -0.19 1.66 -1.44
C 0.31 -0.81 0.95
H 0.01 -0.87 2.00
O 2.62 -0.38 0.47
H 0.68 1.30 0.81
H 2.04 -2.15 1.22

Structure: NC[C@H](CC=O)[N+](=O)[O-]

27
C10H12N2O3
N -0.70 2.29 -0.99
H -0.74 3.26 -1.28
C -0.45 -0.38 -2.28
N -0.37 -1.40 4.17
C -0.14 -1.01 2.77
C -1.02 -0.42 0.63
H -1.86 -0.24 -0.01
O -1.53 -1.55 4.54
O 0.61 -1.56 4.88
H 1.98 -1.05 2.99
O 1.13 0.05 -4.04
C 1.16 -0.87 2.32
H 2.37 -0.39 0.62
H -0.67 -0.74 -4.45
H -0.71 -1.42 -2.06
C 0.60 1.71 -1.35
H 1.55 -0.17 -1.56
H -1.39 0.18 -2.25
C 0.55 0.18 -1.28
H -0.83 2.28 0.01
H -2.23 -0.91 2.35
C 0.05 -0.35 -3.70
C -1.24 -0.79 1.95
C 0.28 -0.27 0.14
H 1.42 2.06 -0.72
H 0.83 2.00 -2.37
C 1.36 -0.50 1.00

Structure: NC[C@H](CC=O)c1ccc([N+](=O)[O-])cc1

29
C9H17NO2
C -0.70 -0.90 -0.92
C 0.03 -0.19 0.21
H -0.80 0.80 -2.30
C 2.46 0.28 1.05
H -1.33 1.46 -0.13
C 1.54 -0.37 0.01
C 2.32 -0.38 2.41
H 1.77 -1.44 -0.03
H 0.01 -0.58 -3.06
C -2.24 -0.98 -0.95
H 0.36 1.90 -0.23
C -2.17 -0.89 -2.49
C -0.75 -0.29 -2.34
H -2.92 -0.29 -3.00
H 3.49 0.14 0.74
C -0.35 1.29 0.33
H -2.71 -1.86 -0.51
H -2.13 -1.88 -2.94
H -1.16 1.39 2.20
H -0.31 -1.92 -1.00
N -0.33 1.73 1.73
H 0.87 0.82 2.73
H -2.70 -0.09 -0.53
H 1.80 0.03 -0.97
O 3.00 -1.31 2.75
O 1.37 0.12 3.21
H 2.26 1.35 1.12
H -0.26 -0.68 1.14
H -0.38 2.74 1.79

Structure: NC[C@H](CCC(=O)O)C1CCC1